Computed positions (Å), relaxed molecules. Atoms in the order of the SMILES, hydrogens last

C1: at (1.079, -2.858, 0.276)
C2: at (0.500, -1.612, -0.342)
O3: at (0.860, -1.213, -1.428)
C4: at (-0.567, -0.897, 0.462)
C5: at (-0.951, 0.463, -0.093)
C6: at (0.160, 1.493, 0.053)
C7: at (-0.234, 2.847, -0.476)
F8: at (-1.300, 3.355, 0.263)
H9: at (1.609, -2.596, 1.192)
H10: at (1.762, -3.335, -0.419)
H11: at (0.283, -3.549, 0.553)
H12: at (-1.432, -1.566, 0.489)
H13: at (-0.225, -0.821, 1.499)
H14: at (-1.844, 0.822, 0.421)
H15: at (-1.203, 0.356, -1.150)
H16: at (1.044, 1.164, -0.495)
H17: at (0.442, 1.596, 1.105)
H18: at (-0.563, 2.787, -1.513)
H19: at (0.582, 3.564, -0.397)

Bonds of each atom but hydrogen, with their lengths:
C1: C2 1.507, H9 1.090, H10 1.085, H11 1.090
C2: C1 1.507, O3 1.212, C4 1.515
O3: C2 1.212
C4: C2 1.515, C5 1.518, H12 1.094, H13 1.095
C5: C4 1.518, C6 1.522, H14 1.091, H15 1.092
C6: C5 1.522, C7 1.506, H16 1.091, H17 1.094
C7: C6 1.506, F8 1.393, H18 1.090, H19 1.089
F8: C7 1.393

Double bond: C2=O3

SMILES: CC(=O)CCCCF

---

N1: at (-2.492, -3.401, 1.522)
N2: at (-1.888, -2.540, 1.098)
N3: at (-1.159, -1.614, 0.737)
C4: at (-1.543, -1.018, -0.551)
C5: at (-0.609, 0.116, -0.923)
O6: at (-0.777, 0.723, -1.966)
N7: at (0.377, 0.392, -0.052)
C8: at (1.310, 1.446, -0.320)
C9: at (2.316, 1.545, 0.789)
O10: at (2.309, 0.825, 1.758)
H11: at (-1.499, -1.752, -1.356)
H12: at (-2.553, -0.609, -0.514)
H13: at (0.482, -0.139, 0.800)
H14: at (0.808, 2.412, -0.426)
H15: at (1.841, 1.282, -1.264)
H16: at (3.077, 2.330, 0.666)

Bonds of each atom but hydrogen, with their lengths:
N1: N2 1.134
N2: N1 1.134, N3 1.233
N3: N2 1.233, C4 1.470
C4: N3 1.470, C5 1.515, H11 1.090, H12 1.090
C5: C4 1.515, O6 1.218, N7 1.344
O6: C5 1.218
N7: C5 1.344, C8 1.433, H13 1.009
C8: N7 1.433, C9 1.501, H14 1.094, H15 1.095
C9: C8 1.501, O10 1.207, H16 1.100
O10: C9 1.207

Double bonds: N1=N2, N2=N3, C5=O6, C9=O10

SMILES: [N-]=[N+]=NCC(=O)NCC=O

---

C1: at (-3.993, -0.957, -2.684)
C2: at (-2.969, -0.380, -2.414)
C3: at (-1.723, 0.297, -2.062)
C4: at (-1.053, -0.358, -0.859)
C5: at (0.230, 0.314, -0.447)
N6: at (0.567, 1.392, -1.039)
C7: at (1.802, 2.050, -0.648)
C8: at (1.029, -0.343, 0.650)
C9: at (1.214, 0.400, 2.001)
C10: at (1.165, -0.972, 2.702)
C11: at (0.461, -1.539, 1.451)
H12: at (-4.898, -1.454, -2.929)
H13: at (-1.916, 1.346, -1.845)
H14: at (-1.042, 0.288, -2.914)
H15: at (-1.745, -0.355, -0.014)
H16: at (-0.851, -1.412, -1.068)
H17: at (2.610, 1.355, -0.405)
H18: at (2.129, 2.692, -1.461)
H19: at (1.628, 2.681, 0.225)
H20: at (2.014, -0.611, 0.259)
H21: at (0.334, 1.000, 2.234)
H22: at (2.106, 1.011, 2.125)
H23: at (2.165, -1.389, 2.818)
H24: at (0.639, -1.039, 3.650)
H25: at (0.722, -2.542, 1.120)
H26: at (-0.621, -1.471, 1.555)

Bonds of each atom but hydrogen, with their lengths:
C1: C2 1.206, H12 1.061
C2: C1 1.206, C3 1.461
C3: C2 1.461, C4 1.525, H13 1.088, H14 1.091
C4: C3 1.525, C5 1.506, H15 1.092, H16 1.093
C5: C4 1.506, N6 1.275, C8 1.508
N6: C5 1.275, C7 1.453
C7: N6 1.453, H17 1.093, H18 1.086, H19 1.091
C8: C5 1.508, C9 1.553, C11 1.547, H20 1.093
C9: C8 1.553, C10 1.541, H21 1.090, H22 1.088
C10: C9 1.541, C11 1.543, H23 1.090, H24 1.086
C11: C8 1.547, C10 1.543, H25 1.088, H26 1.089

Double bond: C5=N6
Triple bond: C1#C2

C5=N6 Z: C8 and C7 on the same side

SMILES: C#CCC/C(=N/C)C1CCC1

---

C1: at (-1.259, -0.337, -2.562)
C2: at (-1.077, -0.412, -1.245)
C3: at (0.187, -0.925, -0.609)
C4: at (-0.055, -2.180, 0.222)
C5: at (-0.961, -1.970, 1.403)
O6: at (-1.315, -0.909, 1.854)
O7: at (-1.341, -3.142, 1.945)
N8: at (0.865, 0.078, 0.206)
C9: at (1.441, 1.148, -0.482)
C10: at (1.488, 2.420, -0.069)
C11: at (0.845, 2.944, 1.178)
H12: at (-0.492, -0.664, -3.253)
H13: at (-2.172, 0.056, -2.985)
H14: at (-1.847, -0.065, -0.565)
H15: at (0.877, -1.202, -1.410)
H16: at (-0.477, -2.974, -0.392)
H17: at (0.896, -2.544, 0.618)
H18: at (-1.888, -2.924, 2.711)
H19: at (0.288, 0.360, 0.985)
H20: at (1.928, 0.862, -1.406)
H21: at (2.057, 3.111, -0.674)
H22: at (0.454, 3.948, 1.016)
H23: at (0.012, 2.320, 1.503)
H24: at (1.552, 3.003, 2.008)

Bonds of each atom but hydrogen, with their lengths:
C1: C2 1.332, H12 1.083, H13 1.080
C2: C1 1.332, C3 1.505, H14 1.084
C3: C2 1.505, C4 1.525, N8 1.459, H15 1.093
C4: C3 1.525, C5 1.503, H16 1.089, H17 1.093
C5: C4 1.503, O6 1.206, O7 1.346
O6: C5 1.206
O7: C5 1.346, H18 0.966
N8: C3 1.459, C9 1.396, H19 1.010
C9: N8 1.396, C10 1.338, H20 1.083
C10: C9 1.338, C11 1.498, H21 1.080
C11: C10 1.498, H22 1.090, H23 1.090, H24 1.092

Double bonds: C1=C2, C5=O6, C9=C10

C3 [C@H]: H15, C4, N8 anticlockwise seen from C2
C9=C10 Z: N8 and C11 on the same side

SMILES: C=C[C@H](CC(=O)O)N/C=C\C

---

F1: at (-2.365, -2.090, -4.425)
C2: at (-1.799, -1.297, -3.501)
C3: at (-1.382, -1.857, -2.304)
C4: at (-0.799, -1.030, -1.354)
C5: at (-0.636, 0.335, -1.595)
C6: at (0.004, 1.219, -0.539)
C7: at (1.417, 0.788, -0.278)
C8: at (1.884, 0.455, 0.923)
C9: at (1.050, 0.499, 2.159)
O10: at (1.039, -0.848, 2.737)
C11: at (1.559, -0.944, 3.961)
F12: at (0.915, -0.180, 4.857)
F13: at (2.846, -0.567, 4.008)
F14: at (1.482, -2.200, 4.358)
C15: at (-0.366, 0.899, 1.915)
C16: at (-0.827, 1.229, 0.710)
C17: at (-1.067, 0.861, -2.810)
C18: at (-1.654, 0.048, -3.776)
H19: at (-1.516, -2.915, -2.133)
H20: at (-0.467, -1.447, -0.413)
H21: at (0.024, 2.236, -0.947)
H22: at (2.070, 0.734, -1.141)
H23: at (2.910, 0.133, 1.049)
H24: at (1.506, 1.163, 2.895)
H25: at (-1.018, 0.907, 2.778)
H26: at (-1.867, 1.510, 0.593)
H27: at (-0.944, 1.918, -3.008)
H28: at (-1.992, 0.444, -4.721)

Bonds of each atom but hydrogen, with their lengths:
F1: C2 1.343
C2: F1 1.343, C3 1.386, C18 1.380
C3: C2 1.386, C4 1.388, H19 1.080
C4: C3 1.388, C5 1.396, H20 1.081
C5: C4 1.396, C6 1.519, C17 1.392
C6: C5 1.519, C7 1.500, C16 1.500, H21 1.096
C7: C6 1.500, C8 1.331, H22 1.084
C8: C7 1.331, C9 1.492, H23 1.083
C9: C8 1.492, O10 1.466, C15 1.492, H24 1.091
O10: C9 1.466, C11 1.333
C11: O10 1.333, F12 1.342, F13 1.342, F14 1.319
F12: C11 1.342
F13: C11 1.342
F14: C11 1.319
C15: C9 1.492, C16 1.332, H25 1.082
C16: C6 1.500, C15 1.332, H26 1.084
C17: C5 1.392, C18 1.392, H27 1.082
C18: C2 1.380, C17 1.392, H28 1.079

Double bonds: C7=C8, C15=C16
Aromatic bonds: C2:C3, C2:C18, C3:C4, C4:C5, C5:C17, C17:C18

C9 [C@H]: H24, O10, C15 anticlockwise seen from C8

SMILES: Fc1ccc([C@@H]2C=C[C@H](OC(F)(F)F)C=C2)cc1

---

O1: at (-0.137, 0.483, -1.611)
C2: at (0.563, 0.663, -0.644)
S3: at (1.967, 1.759, -0.667)
C4: at (0.335, -0.002, 0.693)
C5: at (-0.704, -1.107, 0.600)
O6: at (-1.984, -0.609, 0.279)
H7: at (1.763, 2.138, -1.933)
H8: at (0.002, 0.767, 1.393)
H9: at (1.288, -0.386, 1.062)
H10: at (-0.794, -1.597, 1.567)
H11: at (-0.380, -1.856, -0.129)
H12: at (-1.920, -0.253, -0.612)

Bonds of each atom but hydrogen, with their lengths:
O1: C2 1.207
C2: O1 1.207, S3 1.781, C4 1.511
S3: C2 1.781, H7 1.337
C4: C2 1.511, C5 1.520, H8 1.092, H9 1.092
C5: C4 1.520, O6 1.410, H10 1.088, H11 1.094
O6: C5 1.410, H12 0.962

Double bond: O1=C2

SMILES: O=C(S)CCO

---

C1: at (0.822, 2.594, 1.211)
C2: at (-0.242, 1.945, 0.369)
O3: at (-0.564, 2.383, -0.716)
C4: at (-0.853, 0.709, 0.934)
C5: at (-2.081, 0.144, 0.291)
C6: at (-0.786, -0.584, 0.104)
C7: at (-0.112, -0.585, -1.203)
C8: at (0.748, -1.518, -1.625)
C9: at (1.150, -2.719, -0.843)
Cl10: at (2.577, -2.367, 0.205)
H11: at (0.410, 2.875, 2.181)
H12: at (1.212, 3.471, 0.704)
H13: at (1.626, 1.879, 1.395)
H14: at (-0.717, 0.564, 1.996)
H15: at (-2.445, 0.700, -0.561)
H16: at (-2.827, -0.297, 0.932)
H17: at (-0.639, -1.460, 0.720)
H18: at (-0.322, 0.259, -1.847)
H19: at (1.219, -1.392, -2.591)
H20: at (1.455, -3.537, -1.487)
H21: at (0.372, -3.067, -0.173)

Bonds of each atom but hydrogen, with their lengths:
C1: C2 1.504, H11 1.091, H12 1.085, H13 1.092
C2: C1 1.504, O3 1.214, C4 1.490
O3: C2 1.214
C4: C2 1.490, C5 1.497, C6 1.538, H14 1.080
C5: C4 1.497, C6 1.497, H15 1.081, H16 1.078
C6: C4 1.538, C5 1.497, C7 1.471, H17 1.081
C7: C6 1.471, C8 1.337, H18 1.082
C8: C7 1.337, C9 1.488, H19 1.082
C9: C8 1.488, Cl10 1.805, H20 1.085, H21 1.084
Cl10: C9 1.805

Double bonds: C2=O3, C7=C8

C7=C8 Z: C6 and C9 on the same side

SMILES: CC(=O)[C@H]1C[C@H]1/C=C\CCl

---

O1: at (2.416, 2.404, -0.852)
C2: at (1.541, 1.723, -0.380)
C3: at (0.366, 1.220, -1.181)
S4: at (0.212, -0.571, -1.026)
C5: at (-0.688, -0.596, 0.494)
O6: at (-1.014, 0.387, 1.113)
C7: at (-1.040, -1.980, 0.996)
F8: at (-0.611, -2.955, 0.128)
H9: at (1.553, 1.419, 0.679)
H10: at (0.507, 1.452, -2.234)
H11: at (-0.555, 1.667, -0.808)
H12: at (-0.564, -2.128, 1.964)
H13: at (-2.121, -2.043, 1.103)

Bonds of each atom but hydrogen, with their lengths:
O1: C2 1.205
C2: O1 1.205, C3 1.508, H9 1.102
C3: C2 1.508, S4 1.804, H10 1.087, H11 1.090
S4: C3 1.804, C5 1.767
C5: S4 1.767, O6 1.207, C7 1.514
O6: C5 1.207
C7: C5 1.514, F8 1.374, H12 1.089, H13 1.088
F8: C7 1.374

Double bonds: O1=C2, C5=O6

SMILES: O=CCSC(=O)CF